## Computed enthalpies of isomers (isolated molecules, 298.15 K, machine-learned potential, ±1 kJ/mol)

### C5H7BrO2

isomer: relative enthalpy (kJ/mol)
- CC(=O)OC/C=C\Br: 0.0
- CC(=O)OC/C=C/Br: 0.1

### C11H12O2

- C#CC[C@@H]1C=C[C@H](C(=O)OC)C=C1: 0.0
- C#CC[C@@H]1C=C[C@@H](C(=O)OC)C=C1: 0.3

### C13H19NO

- CC(C)(C)/C=C/OCc1ccc(N)cc1: 0.0
- CC(C)(C)/C=C\OCc1ccc(N)cc1: 5.4